**Deprotonation enthalpies, calculated (isolated molecules, 298.15 K, machine-learned potential, ±0.02 eV)**

NC(=O)c1c[nH]c(C(F)(F)F)n1

{"ion_formed": "NC(=O)c1c[n-]c(C(F)(F)F)n1", "atom": "N", "deprotonation_enthalpy_ev": 14.093}
{"ion_formed": "[NH-]C(=O)c1c[nH]c(C(F)(F)F)n1", "atom": "N", "deprotonation_enthalpy_ev": 15.581}

NC(=O)c1c[nH]c(C(N)=O)n1

{"ion_formed": "NC(=O)c1c[n-]c(C(N)=O)n1", "atom": "N", "deprotonation_enthalpy_ev": 14.422}
{"ion_formed": "[NH-]C(=O)c1nc(C(N)=O)c[nH]1", "atom": "N", "deprotonation_enthalpy_ev": 15.091}
{"ion_formed": "[NH-]C(=O)c1c[nH]c(C(N)=O)n1", "atom": "N", "deprotonation_enthalpy_ev": 15.568}